**Enthalpies of isomers of C5H10OS, calculated (isolated molecules, 298.15 K, ±1.4 kJ/mol)**

{"isomer": "CCCC(=O)SC", "relative_enthalpy_kj_per_mol": 0}
{"isomer": "CCC(=O)CSC", "relative_enthalpy_kj_per_mol": 30}
{"isomer": "O[C@@H]1CC[C@H](S)C1", "relative_enthalpy_kj_per_mol": 30}
{"isomer": "OCC[C@@H]1CCS1", "relative_enthalpy_kj_per_mol": 99}